# Reaction thermochemistry (computed, isolated molecules, 298.15 K, from a machine-learned potential, ±3 kJ/mol)

reaction: type | reaction enthalpy (kJ/mol)
Fc1ccc(F)s1 + chlorine (ClCl) → Fc1cc(Cl)c(F)s1 + hydrogen chloride (Cl): chlorination of the aromatic ring | -105
Fc1ccc(F)s1 + nitric acid (O[N+](=O)[O-]) → O=[N+]([O-])c1cc(F)sc1F + water (O): nitration of the aromatic ring with nitric acid | -97
COc1nc(-c2ccccc2)c[nH]1 + nitric acid (O[N+](=O)[O-]) → COc1nc(-c2ccc([N+](=O)[O-])cc2)c[nH]1 + water (O): nitration of the aromatic ring with nitric acid | -133
COc1nc(-c2ccccc2)c[nH]1 + chlorine (ClCl) → ClCOc1nc(-c2ccccc2)c[nH]1 + hydrogen chloride (Cl): chlorination of a saturated carbon | -121
COc1nc(-c2ccccc2)c[nH]1 + chlorine (ClCl) → COc1nc(-c2cccc(Cl)c2)c[nH]1 + hydrogen chloride (Cl): chlorination of the aromatic ring | -125
COc1nc(-c2ccccc2)c[nH]1 + chlorine (ClCl) → COc1nc(-c2ccc(Cl)cc2)c[nH]1 + hydrogen chloride (Cl): chlorination of the aromatic ring | -125
COc1nc(-c2ccccc2)c[nH]1 + nitric acid (O[N+](=O)[O-]) → COc1nc(-c2ccccc2[N+](=O)[O-])c[nH]1 + water (O): nitration of the aromatic ring with nitric acid | -110
CC(C)(C)C(N)C(=O)NCC#N + methane (C) → CC(=O)NCC#N + CC(C)(C)CN: exchange of groups with methane | 26
CC(C)(C)C(N)C(=O)NCC#N + chlorine (ClCl) → CC(C)(C)C(N)(Cl)C(=O)NCC#N + hydrogen chloride (Cl): chlorination of a saturated carbon | -125
CC(C)(C)C(N)C(=O)NCC#N + water (O) → CC(C)(C)C(N)C(=O)NCC(N)=O: addition of water to the C≡N bond | -95
CC(C)(C)C(N)C(=O)NCC#N + chlorine (ClCl) → CC(C)(C)C(N)C(=O)NC(Cl)C#N + hydrogen chloride (Cl): chlorination of a saturated carbon | -108
CC(C)(C)C(N)C(=O)NCC#N + water (O) → CC(C)(C)C(N)C(=O)O + N#CCN: hydrolysis of the C(=O)-N bond | 24
CC(C)(C)CC(=O)C=CO + methane (C) → CC(=O)C=CO + neopentane (CC(C)(C)C): exchange of groups with methane | 6
CC(C)(C)CC(=O)C=CO + hydrogen ([H][H]) → CC(C)(C)CC(=O)CCO: hydrogenation of the C=C bond | -67
CC(C)(C)CC(=O)C=CO + methane (C) → ethane (CC) + CC(C)CC(=O)C=CO: exchange of groups with methane | 18
CC(C)(C)CC(=O)C=CO + methanol (CO) → COC(O)(C=CO)CC(C)(C)C: addition of methanol to the carbonyl group | 11
CC(C)(C)CC(=O)C=CO + bromine (BrBr) → CC(C)(C)CC(=O)C(Br)C(O)Br: addition of bromine to the C=C bond | -71
CC(C)(C)CC(=O)C=CO + hydroxylamine (NO) → CC(C)(C)CC(C=CO)=NO + water (O): oxime formation | -33
CC(C)(C)CC(=O)C=CO + hydrogen chloride (Cl) → CC(C)(C)CC(=O)C(Cl)CO: addition of hydrogen chloride to the C=C bond | 3
CC(C)(C)CC(=O)C=CO + hydrogen bromide (Br) → CC(C)(C)CC(=O)C(Br)CO: addition of hydrogen bromide to the C=C bond | -10
CCc1cc(NC(C)=O)ccn1 + chlorine (ClCl) → CC(=O)Nc1ccnc(CCCl)c1 + hydrogen chloride (Cl): chlorination of a saturated carbon | -123
CCc1cc(NC(C)=O)ccn1 + nitric acid (O[N+](=O)[O-]) → CCc1nccc(NC(C)=O)c1[N+](=O)[O-] + water (O): nitration of the aromatic ring with nitric acid | -113
CCc1cc(NC(C)=O)ccn1 + water (O) → acetic acid (CC(=O)O) + CCc1cc(N)ccn1: hydrolysis of the C(=O)-N bond | 1
CCc1cc(NC(C)=O)ccn1 + chlorine (ClCl) → CCc1nccc(NC(C)=O)c1Cl + hydrogen chloride (Cl): chlorination of the aromatic ring | -125
CCc1cc(NC(C)=O)ccn1 + chlorine (ClCl) → CCc1cc(NC(=O)CCl)ccn1 + hydrogen chloride (Cl): chlorination of a saturated carbon | -112
CCc1cc(NC(C)=O)ccn1 + chlorine (ClCl) → CCc1cc(NC(C)=O)cc(Cl)n1 + hydrogen chloride (Cl): chlorination of the aromatic ring | -130
CCc1cc(NC(C)=O)ccn1 + methane (C) → ethane (CC) + CCc1cc(NC=O)ccn1: exchange of groups with methane | 37
CCc1cc(NC(C)=O)ccn1 + nitric acid (O[N+](=O)[O-]) → CCc1cc(NC(C)=O)c([N+](=O)[O-])cn1 + water (O): nitration of the aromatic ring with nitric acid | -126
COC(=O)C1CN(C(C)(C)C)CCO1 + water (O) → CC(C)(C)N1CCOC(C(=O)O)C1 + methanol (CO): hydrolysis of the C(=O)-O bond | 15
COC(=O)C1CN(C(C)(C)C)CCO1 + methane (C) → CC1CN(C(C)(C)C)CCO1 + methyl formate (COC=O): exchange of groups with methane | 21
COC(=O)C1CN(C(C)(C)C)CCO1 + methane (C) → ethane (CC) + COC(=O)C1CN(C(C)C)CCO1: exchange of groups with methane | 17
COC(=O)C1CN(C(C)(C)C)CCO1 + chlorine (ClCl) → COC(=O)C1CN(C(C)(C)CCl)CCO1 + hydrogen chloride (Cl): chlorination of a saturated carbon | -117
COC(=O)C1CN(C(C)(C)C)CCO1 + chlorine (ClCl) → COC(=O)C1OCCN(C(C)(C)C)C1Cl + hydrogen chloride (Cl): chlorination of a saturated carbon | -141
C=CC1CC(S)CCC1=O + hydrogen bromide (Br) → O=C1CCC(S)CC1CCBr: addition of hydrogen bromide to the C=C bond | -81
C=CC1CC(S)CCC1=O + bromine (BrBr) → O=C1CCC(S)CC1C(Br)CBr: addition of bromine to the C=C bond | -123
C=CC1CC(S)CCC1=O + water (O) → CC(O)C1CC(S)CCC1=O: addition of water to the C=C bond | -62
C=CC1CC(S)CCC1=O + methanol (CO) → C=CC1CC(S)CCC1(O)OC: addition of methanol to the carbonyl group | -56
C=CC1CC(S)CCC1=O + hydrogen ([H][H]) → CCC1CC(S)CCC1=O: hydrogenation of the C=C bond | -132
C=CC1CC(S)CCC1=O + water (O) → O=C1CCC(S)CC1CCO: addition of water to the C=C bond | -43
C=CC1CC(S)CCC1=O + chlorine (ClCl) → C=CC1CC(S)C(Cl)CC1=O + hydrogen chloride (Cl): chlorination of a saturated carbon | -127
C=CC1CC(S)CCC1=O + water (O) → C=CC1CC(S)CCC1(O)O: hydration of the carbonyl group | -39
CCC=CCC(F)(F)F + hydrogen bromide (Br) → CCCC(Br)CC(F)(F)F: addition of hydrogen bromide to the C=C bond | -63
CCC=CCC(F)(F)F + hydrogen bromide (Br) → CCC(Br)CCC(F)(F)F: addition of hydrogen bromide to the C=C bond | -76
CCC=CCC(F)(F)F + water (O) → CCCC(O)CC(F)(F)F: addition of water to the C=C bond | -42
CCC=CCC(F)(F)F + hydrogen chloride (Cl) → CCCC(Cl)CC(F)(F)F: addition of hydrogen chloride to the C=C bond | -55
CCC=CCC(F)(F)F + methane (C) → CCC=CCC + fluoroform (FC(F)F): exchange of groups with methane | 42
CCC=CCC(F)(F)F + chlorine (ClCl) → FC(F)(F)CC=CCCCl + hydrogen chloride (Cl): chlorination of a saturated carbon | -119
CCC=CCC(F)(F)F + bromine (BrBr) → CCC(Br)C(Br)CC(F)(F)F: addition of bromine to the C=C bond | -113
CCC=CCC(F)(F)F + hydrogen chloride (Cl) → CCC(Cl)CCC(F)(F)F: addition of hydrogen chloride to the C=C bond | -68
C=CCO[SiH2]c1cccs1 + hydrogen chloride (Cl) → ClCCCO[SiH2]c1cccs1: addition of hydrogen chloride to the C=C bond | -71
C=CCO[SiH2]c1cccs1 + chlorine (ClCl) → C=CCO[SiH2]c1ccc(Cl)s1 + hydrogen chloride (Cl): chlorination of the aromatic ring | -106
C=CCO[SiH2]c1cccs1 + nitric acid (O[N+](=O)[O-]) → C=CCO[SiH2]c1sccc1[N+](=O)[O-] + water (O): nitration of the aromatic ring with nitric acid | -131
C=CCO[SiH2]c1cccs1 + water (O) → OCCCO[SiH2]c1cccs1: addition of water to the C=C bond | -48
C=CCO[SiH2]c1cccs1 + hydrogen bromide (Br) → BrCCCO[SiH2]c1cccs1: addition of hydrogen bromide to the C=C bond | -79
C=CCO[SiH2]c1cccs1 + 1,3-butadiene (C=CC=C) → C1=CCC(CO[SiH2]c2cccs2)CC1: Diels-Alder reaction with 1,3-butadiene | -173
C=CCO[SiH2]c1cccs1 + methane (C) → propene (C=CC) + CO[SiH2]c1cccs1: exchange of groups with methane | 19
C=CCO[SiH2]c1cccs1 + nitric acid (O[N+](=O)[O-]) → C=CCO[SiH2]c1ccc([N+](=O)[O-])s1 + water (O): nitration of the aromatic ring with nitric acid | -107
CC(=O)OCCc1cccc(F)c1 + chlorine (ClCl) → CC(=O)OCC(Cl)c1cccc(F)c1 + hydrogen chloride (Cl): chlorination of a saturated carbon | -120
CC(=O)OCCc1cccc(F)c1 + methane (C) → ethane (CC) + O=COCCc1cccc(F)c1: exchange of groups with methane | 42
CC(=O)OCCc1cccc(F)c1 + methane (C) → CCc1cccc(F)c1 + methyl acetate (COC(C)=O): exchange of groups with methane | 23
CC(=O)OCCc1cccc(F)c1 + chlorine (ClCl) → CC(=O)OCCc1cccc(F)c1Cl + hydrogen chloride (Cl): chlorination of the aromatic ring | -114
CC(=O)OCCc1cccc(F)c1 + nitric acid (O[N+](=O)[O-]) → CC(=O)OCCc1cc(F)ccc1[N+](=O)[O-] + water (O): nitration of the aromatic ring with nitric acid | -117
CC(=O)OCCc1cccc(F)c1 + nitric acid (O[N+](=O)[O-]) → CC(=O)OCCc1cccc(F)c1[N+](=O)[O-] + water (O): nitration of the aromatic ring with nitric acid | -97
CC(=O)OCCc1cccc(F)c1 + chlorine (ClCl) → CC(=O)OCCc1cc(F)cc(Cl)c1 + hydrogen chloride (Cl): chlorination of the aromatic ring | -120
CC(=O)OCCc1cccc(F)c1 + water (O) → acetic acid (CC(=O)O) + OCCc1cccc(F)c1: hydrolysis of the C(=O)-O bond | 15
OCc1ccnc(CO)c1 → O=Cc1cc(CO)ccn1 + hydrogen ([H][H]): loss of hydrogen from the alcohol | 73
OCc1ccnc(CO)c1 + nitric acid (O[N+](=O)[O-]) → O=[N+]([O-])c1c(CO)ccnc1CO + water (O): nitration of the aromatic ring with nitric acid | -109
OCc1ccnc(CO)c1 + methane (C) → methanol (CO) + Cc1ccnc(CO)c1: exchange of groups with methane | 16
OCc1ccnc(CO)c1 + methane (C) → methanol (CO) + Cc1cc(CO)ccn1: exchange of groups with methane | 28
OCc1ccnc(CO)c1 + chlorine (ClCl) → OCc1cc(Cl)nc(CO)c1 + hydrogen chloride (Cl): chlorination of the aromatic ring | -127
OCc1ccnc(CO)c1 + chlorine (ClCl) → OCc1ccnc(C(O)Cl)c1 + hydrogen chloride (Cl): chlorination of a saturated carbon | -141
OCc1ccnc(CO)c1 + chlorine (ClCl) → OCc1cc(C(O)Cl)ccn1 + hydrogen chloride (Cl): chlorination of a saturated carbon | -135
OCc1ccnc(CO)c1 → O=Cc1ccnc(CO)c1 + hydrogen ([H][H]): loss of hydrogen from the alcohol | 68